# Calculated reaction enthalpies from bond strengths (isolated molecules, 298.15 K, bond dissociation enthalpies in kcal/mol, ±0.5 kcal/mol)

CC(=O)c1coc(F)n1 + hydrogen chloride, Cl -> CC(=O)c1nc(F)oc1Cl + hydrogen, [H][H]; broken C-H in CC(=O)c1coc(F)n1 123.4, Cl-H in hydrogen chloride, Cl 103.0; formed C-Cl in CC(=O)c1nc(F)oc1Cl 101.9, H-H in hydrogen, [H][H] 104.1; ΔH 226.4 - 206.0 = 20.4 kcal/mol